Computed isomers (gas phase, 298.15 K):

C12H13ClO2 (±1 kJ/mol):

| isomer | ΔH relative to the lowest isomer listed (kJ/mol) |
| --- | --- |
| O=C(O)[C@H]1CC[C@H](c2ccc(Cl)cc2)C1 | 3.2 |
| O=C(O)[C@H]1CC[C@@H](c2ccc(Cl)cc2)C1 | 0.0 |

C11H11F (±0.9 kJ/mol):

| isomer | ΔH relative to the lowest isomer listed (kJ/mol) |
| --- | --- |
| F/C=C(\c1ccccc1)C1CC1 | 0.0 |
| F/C=C(/c1ccccc1)C1CC1 | 0.3 |

C8H14F2N2O2 (±1 kJ/mol):

| isomer | ΔH relative to the lowest isomer listed (kJ/mol) |
| --- | --- |
| O/N=C(\O)N1CCCC[C@H](C(F)F)C1 | 0.0 |
| O/N=C(/O)N1CCCC[C@H](C(F)F)C1 | 27.6 |

C8H9NOS (±0.9 kJ/mol):

| isomer | ΔH relative to the lowest isomer listed (kJ/mol) |
| --- | --- |
| C=CC/C(=N\O)c1cccs1 | 0.0 |
| C=CC/C(=N/O)c1cccs1 | 6.8 |

C12H22N4O5S (±1.3 kJ/mol):

| isomer | ΔH relative to the lowest isomer listed (kJ/mol) |
| --- | --- |
| CCO[C@]1(OC)C[C@H](S(=O)(=O)Nc2cn[nH]n2)C[C@@H]1CCO | 0.0 |
| CCO[C@]1(OC)C[C@H](S(=O)(=O)Nc2cn[nH]n2)C[C@H]1CCO | 10.2 |
| CCO[C@]1(OC)C[C@@H](S(=O)(=O)Nc2cn[nH]n2)C[C@H]1CCO | 11.4 |
| CCO[C@]1(OC)C[C@@H](S(=O)(=O)Nc2cn[nH]n2)C[C@@H]1CCO | 5.8 |

C7H12S (±0.8 kJ/mol):

| isomer | ΔH relative to the lowest isomer listed (kJ/mol) |
| --- | --- |
| C1C[C@H]2CSC[C@H]2C1 | 0.0 |
| C1C[C@H]2CSC[C@@H]2C1 | 22.8 |

C3H10N2O2S (±1.5 kJ/mol):

| isomer | ΔH relative to the lowest isomer listed (kJ/mol) |
| --- | --- |
| CS(=O)(=O)CNCN | 26.6 |
| C[S@](=O)[C@](N)(O)CN | 20.8 |
| CS(=O)(=O)[C@H](N)CN | 0.0 |

C3H8N2O3 (±1.5 kJ/mol):

| isomer | ΔH relative to the lowest isomer listed (kJ/mol) |
| --- | --- |
| COCNC(=O)NO | 196.3 |
| CO[C@H](NN)C(=O)O | 158.5 |
| O=C(NCO)NCO | 0.0 |
| CON[C@H](N)C(=O)O | 195.9 |